Computed bond dissociation enthalpies of CS(=O)(=O)c1ccnc(Br)n1 (isolated molecules, 298.15 K, ±0.02 eV)

{"bond": "C-S", "radicals_formed": "C[S](=O)=O + Brc1n[c]ccn1", "bond_dissociation_enthalpy_ev": 3.215}
{"bond": "C-S", "radicals_formed": "[CH3] + O=[S](=O)c1ccnc(Br)n1", "bond_dissociation_enthalpy_ev": 3.220}
{"bond": "C-Br", "radicals_formed": "CS(=O)(=O)c1ccn[c]n1 + [Br]", "bond_dissociation_enthalpy_ev": 3.376}
{"bond": "C-H", "radicals_formed": "[CH2]S(=O)(=O)c1ccnc(Br)n1 + [H]", "bond_dissociation_enthalpy_ev": 4.550}
{"bond": "C-H", "radicals_formed": "CS(=O)(=O)c1c[c]nc(Br)n1 + [H]", "bond_dissociation_enthalpy_ev": 4.690}
{"bond": "C-H", "radicals_formed": "CS(=O)(=O)c1[c]cnc(Br)n1 + [H]", "bond_dissociation_enthalpy_ev": 5.109}